# Calculated bond dissociation enthalpies (isolated molecules, 298.15 K, machine-learned potential, ±0.4 kcal/mol)

## C=C(C)C(O)C=CC(C)C

bond: radicals formed, bond dissociation enthalpy (kcal/mol)
- C-H: [CH]=C(C)C(O)C=CC(C)C + [H], 112.2
- C-H: C=C(C)C(O)[C]=CC(C)C + [H], 109.8
- C-H: C=C(C)C(O)C=[C]C(C)C + [H], 108.5
- O-H: C=C(C)C([O])C=CC(C)C + [H], 106.6
- C-H: [CH2]C(C)C=CC(O)C(=C)C + [H], 102.0
- C-C: C=[C]C(O)C=CC(C)C + [CH3], 100.9
- C-C: [CH]=CC(O)C(=C)C + C[CH]C, 100.1
- C-H: [CH2]C(=C)C(O)C=CC(C)C + [H], 89.0
- C-C: C=C(C)[CH]O + [CH]=CC(C)C, 83.9
- C-H: C=C(C)C(O)C=C[C](C)C + [H], 83.1
- C-C: C=[C]C + CC(C)C=C[CH]O, 81.1
- C-C: C=C(C)C(O)C=C[CH]C + [CH3], 74.6
- C-H: C=C(C)[C](O)C=CC(C)C + [H], 73.9
- C-O: C=C(C)[CH]C=CC(C)C + [OH], 72.4

## C=C(C)C(O)C=CC1CC1

- C-H: [CH]=C(C)C(O)C=CC1CC1 + [H], 112.2
- C-C: [CH]=CC(O)C(=C)C + [CH]1CC1, 110.7
- C-H: C=C(C)C(O)[C]=CC1CC1 + [H], 109.3
- C-H: C=C(C)C(O)C=CC1[CH]C1 + [H], 108.8
- C-H: C=C(C)C(O)C=[C]C1CC1 + [H], 106.9
- O-H: C=C(C)C([O])C=CC1CC1 + [H], 106.0
- C-C: C=[C]C(O)C=CC1CC1 + [CH3], 101.8
- C-H: C=C(C)C(O)C=C[C]1CC1 + [H], 95.0
- C-H: [CH2]C(=C)C(O)C=CC1CC1 + [H], 89.1
- C-C: C=C(C)[CH]O + [CH]=CC1CC1, 83.1
- C-C: C=[C]C + O[CH]C=CC1CC1, 80.2
- C-H: C=C(C)[C](O)C=CC1CC1 + [H], 72.2
- C-O: C=C(C)[CH]C=CC1CC1 + [OH], 70.0

## C=C(C)C(O)C=CCN

- C-H: [CH]=C(C)C(O)C=CCN + [H], 111.7
- O-H: C=C(C)C([O])C=CCN + [H], 107.0
- C-H: C=C(C)C(O)C=[C]CN + [H], 106.8
- C-H: C=C(C)C(O)[C]=CCN + [H], 106.6
- C-C: C=[C]C(O)C=CCN + [CH3], 100.8
- N-H: C=C(C)C(O)C=CC[NH] + [H], 100.7
- C-C: [CH]=CC(O)C(=C)C + [CH2]N, 94.4
- C-H: [CH2]C(=C)C(O)C=CCN + [H], 89.3
- C-C: C=C(C)[CH]O + [CH]=CCN, 84.0
- C-H: C=C(C)C(O)C=C[CH]N + [H], 77.9
- C-C: C=[C]C + NCC=C[CH]O, 74.3
- C-O: C=C(C)[CH]C=CCN + [OH], 73.9
- C-N: [CH2]C=CC(O)C(=C)C + [NH2], 71.2
- C-H: C=C(C)[C](O)C=CCN + [H], 68.0

## C=CC(O)B(O)O

- B-O: C=CC(O)[B]O + [OH], 152.2
- O-H: C=CC(O)B([O])O + [H], 117.2
- C-H: [CH]=CC(O)B(O)O + [H], 112.4
- C-H: C=[C]C(O)B(O)O + [H], 109.6
- O-H: C=CC([O])B(O)O + [H], 102.9
- C-C: [CH]=C + O[CH]B(O)O, 88.1
- C-B: C=C[CH]O + O[B]O, 84.2
- C-O: C=C[CH]B(O)O + [OH], 77.3
- C-H: C=C[C](O)B(O)O + [H], 76.6

## C=CC(O)Br

- C-H: [CH]=CC(O)Br + [H], 112.1
- C-H: C=[C]C(O)Br + [H], 108.3
- O-H: C=CC([O])Br + [H], 106.8
- C-C: [CH]=C + O[CH]Br, 98.2
- C-H: C=C[C](O)Br + [H], 84.0
- C-O: C=C[CH]Br + [OH], 82.3
- C-Br: C=C[CH]O + [Br], 53.4

## C=CC(O)C#CC

- C-C: [C]#CC(O)C=C + [CH3], 125.8
- C-H: [CH]=CC(O)C#CC + [H], 111.6
- C-H: C=[C]C(O)C#CC + [H], 110.1
- O-H: C=CC([O])C#CC + [H], 107.2
- C-C: C=C[CH]O + [C]#CC, 102.8
- C-H: [CH2]C#CC(O)C=C + [H], 91.3
- C-C: [CH]=C + CC#C[CH]O, 84.9
- C-H: C=C[C](O)C#CC + [H], 72.1
- C-O: C=C[CH]C#CC + [OH], 71.5

## C=CC(O)C#N

- C-H: [CH]=CC(O)C#N + [H], 112.1
- C-H: C=[C]C(O)C#N + [H], 111.0
- O-H: C=CC([O])C#N + [H], 108.2
- C-C: C=C[CH]O + [C]#N, 97.2
- C-C: [CH]=C + N#C[CH]O, 88.0
- C-H: C=C[C](O)C#N + [H], 75.3
- C-O: C=C[CH]C#N + [OH], 72.7

## C=CC(O)C(=C)C

- C-H: [CH]=C(C)C(O)C=C + [H], 112.0
- C-H: [CH]=CC(O)C(=C)C + [H], 111.6
- C-H: C=[C]C(O)C(=C)C + [H], 109.4
- O-H: C=CC([O])C(=C)C + [H], 106.9
- C-C: C=[C]C(O)C=C + [CH3], 101.0
- C-H: [CH2]C(=C)C(O)C=C + [H], 89.1
- C-C: [CH]=C + C=C(C)[CH]O, 83.1
- C-C: C=C[CH]O + C=[C]C, 79.2
- C-H: C=C[C](O)C(=C)C + [H], 72.0
- C-O: C=C[CH]C(=C)C + [OH], 71.8